Electron affinities of radicals (calculated, gas phase, 298.15 K, from a machine-learned potential, ±0.02 eV)

radical	anion	electron affinity (eV)
COc1ccnc(C([O])=O)n1	COc1ccnc(C(=O)[O-])n1	3.491
COc1ccnc([CH]C(=O)O)n1	COc1ccnc([CH-]C(=O)O)n1	2.747
COc1ccnc(CC([O])=O)n1	COc1ccnc(CC(=O)[O-])n1	3.573